Reaction energies (calculated, isolated molecules, 298.15 K, machine-learned potential, ±4 kJ/mol)

reaction: type; heat of reaction (kJ/mol)
Fc1ccc(C=C(C(F)F)C2CC2)cc1 + O[N+](=O)[O-] (nitric acid) → O=[N+]([O-])c1cc(C=C(C(F)F)C2CC2)ccc1F + O (water): nitration of the aromatic ring with nitric acid; -97.4
Fc1ccc(C=C(C(F)F)C2CC2)cc1 + Br (hydrogen bromide) → Fc1ccc(C(Br)C(C(F)F)C2CC2)cc1: addition of hydrogen bromide to the C=C bond; -62.6